## Reaction enthalpies from bond strengths (calculated, gas phase, 298.15 K, bond dissociation enthalpies in kJ/mol, machine-learned potential, ±2 kJ/mol)

CC(=O)ON1CCC(N(C)C)CC1 + Br -> CBr + CN(C)C1CCN(OC=O)CC1; broken C-C in CC(=O)ON1CCC(N(C)C)CC1 381.4, Br-H in Br 364.7; formed C-Br in CBr 293.5, C-H in CN(C)C1CCN(OC=O)CC1 406.9; ΔH 746.1 - 700.4 = 45.7 kJ/mol